## Geometry (calculated, gas phase, Å, at the energy minimum)

26
C7H15N3O
N 0.364 1.636 1.137
H 0.486 -0.745 0.545
H -0.988 2.326 -0.342
H 1.938 2.595 0.148
N 1.095 -0.060 -1.398
C -0.824 -2.482 -0.840
H -0.471 -4.340 -1.922
C -0.422 1.420 -0.071
C 1.068 -1.045 -0.320
H -1.159 2.735 2.136
C -0.524 1.846 2.266
H -1.141 0.621 0.120
H 1.090 -2.839 -1.433
H 1.844 2.901 1.884
H 0.459 1.704 -2.096
H -1.169 0.977 2.389
H 2.096 -1.217 -0.010
C 1.255 2.771 0.978
C -1.290 -3.733 -1.542
C 0.428 1.015 -1.254
N 0.523 -2.285 -0.817
H 0.704 3.706 0.784
H -1.938 -3.445 -2.366
H 0.064 1.975 3.173
O -1.608 -1.715 -0.306
H -1.880 -4.321 -0.843
SMILES: CC(=O)NC/N=C\CN(C)C

20
C5H9N3O3
H -0.824 -1.571 0.380
H 2.623 1.995 -2.281
O -3.535 -0.813 3.130
H 0.949 2.057 -2.862
H 2.068 0.894 -3.559
C -2.256 -0.147 1.306
H 2.387 1.289 -0.155
C 1.389 -0.383 0.662
O -2.910 -2.337 1.717
C 1.332 0.364 -1.644
O 0.536 -0.512 -1.929
N 0.108 0.118 1.154
C 1.787 1.400 -2.639
H -2.887 -0.006 0.430
H -2.207 0.756 1.901
H 2.101 -0.357 1.483
N 1.880 0.458 -0.396
H 1.307 -1.401 0.276
N -2.956 -1.187 2.125
C -0.893 -0.617 0.903
SMILES: CC(=O)NC/N=C/C[N+](=O)[O-]

28
C11H14N2O
C 0.750 2.343 -3.307
C -2.488 -2.945 1.803
H 1.405 2.174 -4.161
C -0.107 0.000 2.128
H -1.610 -1.843 3.419
H 0.658 3.414 -3.143
O 1.245 0.400 -2.005
C -1.850 -2.250 -0.407
H 0.276 -0.347 3.091
H 3.089 2.498 0.522
H -1.903 -2.364 -1.480
C 1.318 1.611 -2.118
C -2.575 -3.096 0.423
C 1.049 0.382 1.262
H 1.691 -0.432 0.908
H -3.198 -3.871 -0.001
H -0.223 1.922 -3.540
N 1.966 2.385 -1.200
H -0.477 -0.609 -0.527
C 2.403 1.801 0.045
H 1.808 3.375 -1.226
C -1.679 -1.953 2.344
C -0.954 -1.094 1.519
N 1.265 1.587 0.927
C -1.044 -1.252 0.135
H -3.044 -3.602 2.458
H -0.701 0.895 2.316
H 2.928 0.871 -0.185
SMILES: CC(=O)NC/N=C/Cc1ccccc1

17
C5H8BrNO2
C -1.826 -1.883 0.684
H -0.050 0.795 -2.180
Br -2.967 -1.467 2.206
H 2.637 2.071 0.905
O 1.786 -0.263 -1.060
C -1.266 -0.175 -0.738
H -2.497 -2.196 -0.117
H 3.460 0.493 0.745
C 1.600 0.618 -0.264
N -1.019 -0.740 0.368
O 0.504 1.413 -0.283
C -0.492 1.018 -1.208
C 2.506 0.993 0.865
H 2.037 0.677 1.795
H -1.197 -2.703 1.011
H -1.163 1.869 -1.312
H -2.054 -0.523 -1.415
SMILES: CC(=O)OC/C=N/CBr

18
C6H8N2O2
H 1.425 1.596 -2.350
C -2.102 -0.879 1.896
H 0.769 -2.321 -0.451
N 0.476 0.783 -0.616
N 1.422 4.058 -0.405
C 1.084 3.080 -0.919
O 0.103 -1.224 1.174
C 0.675 1.842 -1.592
H -0.273 2.030 -2.095
O -1.530 -1.672 -0.305
H -1.768 -1.289 2.845
H -3.116 -1.192 1.674
C -1.193 -1.307 0.789
C 1.165 -0.265 -0.779
H 1.996 -1.627 0.625
H 1.888 -0.377 -1.595
C 1.040 -1.443 0.137
H -2.061 0.207 1.967
SMILES: CC(=O)OC/C=N/CC#N